Conformers (calculated, isolated molecules, atoms numbered as in the SMILES, hydrogens last, from a machine-learned potential, ±0.004 eV):

**C[C@H](c1ccccc1)[C@]12O[C@H](CC(=O)c3nccnn3)[C@H]1S2**

conformer: shape | ΔE (eV)
1: C1-C2-C3-C4 -30°; C1-C2-C9-O10 -70°; O10-C11-C12-C13 -47°; C11-C12-C13-O14 -85°; C12-C13-C15-N16 -152° | 0.000
2: C1-C2-C3-C4 -40°; C1-C2-C9-O10 -172°; O10-C11-C12-C13 -170°; C11-C12-C13-O14 -2°; C12-C13-C15-N16 -167° | 0.049
3: C1-C2-C3-C4 135°; C1-C2-C9-O10 -175°; O10-C11-C12-C13 179°; C11-C12-C13-O14 -73°; C12-C13-C15-N16 158° | 0.068
4: C1-C2-C3-C4 -44°; C1-C2-C9-O10 -174°; O10-C11-C12-C13 -171°; C11-C12-C13-O14 88°; C12-C13-C15-N16 -173° | 0.090

**C[C@H](c1ccccc1)[C@H]1C[C@H](S)CO1**

1: C1-C2-C3-C4 -29°; C1-C2-C9-C10 75°; C10-C11-S12-H28 -58° | 0.000
2: C1-C2-C3-C4 156°; C1-C2-C9-C10 67°; C10-C11-S12-H28 -67° | 0.022
3: C1-C2-C3-C4 -28°; C1-C2-C9-C10 76°; C10-C11-S12-H28 74° | 0.026
4: C1-C2-C3-C4 -59°; C1-C2-C9-C10 -178°; C10-C11-S12-H28 -69° | 0.029
5: C1-C2-C3-C4 -61°; C1-C2-C9-C10 -177°; C10-C11-S12-H28 -169° | 0.059

**C[C@H](c1ccccc1)[C@H]1C[C@@H](S)CO1**

1: C1-C2-C3-C4 155°; C1-C2-C9-C10 70°; C10-C11-S12-H28 56° | 0.000
2: C1-C2-C3-C4 154°; C1-C2-C9-C10 67°; C10-C11-S12-H28 57° | 0.020
3: C1-C2-C3-C4 125°; C1-C2-C9-C10 -177°; C10-C11-S12-H28 58° | 0.038
4: C1-C2-C3-C4 125°; C1-C2-C9-C10 -178°; C10-C11-S12-H28 -179° | 0.040
5: C1-C2-C3-C4 155°; C1-C2-C9-C10 67°; C10-C11-S12-H28 -178° | 0.044